Reaction enthalpies from bond strengths (computed, isolated molecules, 298.15 K, bond dissociation enthalpies in kJ/mol, from a machine-learned potential, ±3 kJ/mol)

CCCC(=S)OCc1ccc([N+](=O)[O-])cc1 + Br -> O=[N+]([O-])c1ccc(COC(=S)CBr)cc1 + CC; broken C-C in CCCC(=S)OCc1ccc([N+](=O)[O-])cc1 329.6, Br-H in Br 364.7; formed C-Br in O=[N+]([O-])c1ccc(COC(=S)CBr)cc1 240.5, C-H in CC 422.8; ΔH 694.3 - 663.3 = 31.0 kJ/mol

C=CCOCC=CS(C)=O + Cl -> C=CCOC(Cl)C=CS(C)=O + [H][H]; broken C-H in C=CCOCC=CS(C)=O 334.0, Cl-H in Cl 431.1; formed C-Cl in C=CCOC(Cl)C=CS(C)=O 280.4, H-H in [H][H] 435.4; ΔH 765.1 - 715.8 = 49.3 kJ/mol

CSCCCBr + O -> CSCCCO + Br; broken C-Br in CSCCCBr 300.3, O-H in O 496.4; formed C-O in CSCCCO 400.0, Br-H in Br 364.7; ΔH 796.7 - 764.7 = 32.0 kJ/mol

CC(=O)OCC(=O)c1cccc(O)c1 + Cl -> O=C(CCl)OCC(=O)c1cccc(O)c1 + [H][H]; broken C-H in CC(=O)OCC(=O)c1cccc(O)c1 416.6, Cl-H in Cl 431.1; formed C-Cl in O=C(CCl)OCC(=O)c1cccc(O)c1 320.3, H-H in [H][H] 435.4; ΔH 847.7 - 755.7 = 92.0 kJ/mol

CC#CC=NOC(=O)Cc1ccco1 + S -> Sc1ccco1 + CC#CC=NOC(C)=O; broken C-C in CC#CC=NOC(=O)Cc1ccco1 449.0, S-H in S 380.5; formed C-S in Sc1ccco1 396.5, C-H in CC#CC=NOC(C)=O 413.1; ΔH 829.5 - 809.6 = 19.9 kJ/mol